## Bonds broken and formed, computed (isolated molecules, 298.15 K, bond dissociation enthalpies in kcal/mol, machine-learned potential, ±0.4 kcal/mol)

CN(C)c1cc(N)on1 + CCl (chloromethane) -> Cc1cc(N(C)C)no1 + NCl
Broken: C-N in CN(C)c1cc(N)on1 111.8, C-Cl in CCl (chloromethane) 83.6
Formed: C-C in Cc1cc(N(C)C)no1 111.7, N-Cl in NCl 61.3
ΔH = 195.4 - 173.0 = 22.4 kcal/mol

NCC#[N+][O-] + N (ammonia) -> NCN + C#[N+][O-]
Broken: C-C in NCC#[N+][O-] 88.4, N-H in N (ammonia) 107.2
Formed: C-N in NCN 81.9, C-H in C#[N+][O-] 104.7
ΔH = 195.6 - 186.6 = 9.0 kcal/mol

CCNCCN + F (hydrogen fluoride) -> NF + CCNCC
Broken: N-C in CCNCCN 86.7, F-H in F (hydrogen fluoride) 136.3
Formed: N-F in NF 69.7, C-H in CCNCC 101.6
ΔH = 223.0 - 171.3 = 51.7 kcal/mol

COC[SiH3] + OO (hydrogen peroxide) -> O (water) + COC[SiH2]O
Broken: H-Si in COC[SiH3] 92.7, O-O in OO (hydrogen peroxide) 50.1
Formed: H-O in O (water) 118.6, Si-O in COC[SiH2]O 128.1
ΔH = 142.8 - 246.7 = -103.9 kcal/mol